Tautomeric equilibria (calculated, gas phase, 298.15 K, from a machine-learned potential, ±0.4 kcal/mol)

tautomer A: tautomer B; ΔH (A to B) (kcal/mol); ΔG (A to B) (kcal/mol)
NC(=O)C(=O)CCC=O: N=C(O)C(O)C=CC=O; 25.6; 25.8
NC(=O)C(=O)CCC=O: NC(=O)C(=O)CC=CO; 9.7; 9.8
NC(=O)C(=O)CCC=O: NC(=O)C(O)C=CC=O; 10.4; 11.7
NC(=O)C(=O)CCC=O: N=C(O)C(O)=CCC=O; 20.2; 21.1
NC(=O)CCC(=O)S: N=C(O)CCC(O)=S; 16.8; 17.2
NC(=O)CCC(=O)S: N=C(O)CC=C(O)S; 28.7; 29.1
NC(=O)CCC(=O)S: NC(=O)CC=C(O)S; 13.6; 13.8
NC(=O)CCC(=O)S: NC(=O)CCC(O)=S; 3.8; 3.9
NC(=O)CCC(N)=O: NC(O)=CC=C(N)O; 42.0; 42.8
NC(=O)CCC(N)=O: NC(=O)CC=C(N)O; 20.5; 21.0
NC(=O)CCC(N)=O: N=C(O)CCC(N)=O; 11.7; 12.4
NC(=O)CCC(N)=O: N=C(O)CCC(=N)O; 25.7; 26.7
O=C(O)CCC(=O)Cl: OC(O)=CC=C(O)Cl; 39.2; 39.4
O=C(O)CCC(=O)Cl: O=C(O)CC=C(O)Cl; 19.4; 19.9
O=C(O)CCC(=O)Cl: O=C(Cl)CC=C(O)O; 24.4; 24.9